Reaction enthalpies from bond strengths (calculated, gas phase, 298.15 K, bond dissociation enthalpies in kcal/mol, machine-learned potential, ±0.5 kcal/mol)

CCC=CCC(=O)OC + Cl → COC(=O)CC=CCl + CC: ΔH 6.6 kcal/mol
  broken: C-C in CCC=CCC(=O)OC 100.6, Cl-H in Cl 103.0
  formed: C-Cl in COC(=O)CC=CCl 96.0, C-H in CC 101.0

c1cn[nH]c1 + CCl → C + Clc1cn[nH]c1: ΔH -1.4 kcal/mol
  broken: H-C in c1cn[nH]c1 120.7, C-Cl in CCl 83.6
  formed: H-C in C 104.7, C-Cl in Clc1cn[nH]c1 101.0